# Calculated bond lengths and angles (isolated molecules, atoms numbered as in the SMILES, hydrogens last)

## CCO[C@@]1(CCCc2nccnn2)CNC[C@@](/C=N\O)(C(F)F)C1

bond	length (Å)
C1-C2	1.510
C2-O3	1.417
O3-C4	1.431
C4-C5	1.529
C5-C6	1.522
C6-C7	1.535
C7-C8	1.497
C8:N9	1.347
N9:C10	1.317
C10:C11	1.395
C11:N12	1.322
N12:N13	1.336
C4-C14	1.536
C14-N15	1.452
N15-C16	1.447
C16-C17	1.546
C17-C18	1.513
C18=N19	1.275
N19-O20	1.398
C17-C21	1.526
C21-F22	1.361
C21-F23	1.358
C17-C24	1.542
C24-C4	1.528
N13:C8	1.333

angle	value (degrees)
C1-C2-O3	107.0
C2-O3-C4	117.1
O3-C4-C5	111.6
O3-C4-C14	110.9
O3-C4-C24	102.2
C5-C4-C14	109.7
C5-C4-C24	114.2
C14-C4-C24	107.9
C4-C5-C6	115.5
C5-C6-C7	111.7
C6-C7-C8	111.5
C7-C8-N9	117.0
C7-C8-N13	117.4
N9-C8-N13	125.5

## CCO[C@@]1(CCCc2nccnn2)CNC[C@](/C=N\O)(C(F)F)C1

bond	length (Å)
C1-C2	1.511
C2-O3	1.418
O3-C4	1.432
C4-C5	1.529
C5-C6	1.525
C6-C7	1.530
C7-C8	1.495
C8:N9	1.345
N9:C10	1.321
C10:C11	1.393
C11:N12	1.326
N12:N13	1.332
C4-C14	1.533
C14-N15	1.454
N15-C16	1.454
C16-C17	1.546
C17-C18	1.515
C18=N19	1.274
N19-O20	1.409
C17-C21	1.527
C21-F22	1.364
C21-F23	1.362
C17-C24	1.542
C24-C4	1.526
N13:C8	1.335

angle	value (degrees)
C1-C2-O3	107.0
C2-O3-C4	117.9
O3-C4-C5	110.3
O3-C4-C14	109.4
O3-C4-C24	104.2
C5-C4-C14	112.2
C5-C4-C24	111.4
C14-C4-C24	109.1
C4-C5-C6	116.0
C5-C6-C7	111.2
C6-C7-C8	110.5
C7-C8-N9	117.5
C7-C8-N13	116.7
N9-C8-N13	125.7

## C1C[C@@H]2CSCC[C@@H]3CCSC[C@@H]3[C@@H]2C1

bond	length (Å)
C1-C2	1.543
C2-C3	1.534
C3-C4	1.529
C4-S5	1.815
S5-C6	1.819
C6-C7	1.522
C7-C8	1.529
C8-C9	1.535
C9-C10	1.521
C10-S11	1.805
S11-C12	1.804
C12-C13	1.531
C13-C14	1.548
C14-C15	1.539
C15-C1	1.546
C14-C3	1.541
C13-C8	1.544

angle	value (degrees)
C2-C1-C15	106.0
C1-C2-C3	105.4
C2-C3-C4	110.3
C2-C3-C14	101.3
C4-C3-C14	117.0
C3-C4-S5	115.0
C4-S5-C6	104.0
S5-C6-C7	118.4
C6-C7-C8	117.9
C7-C8-C9	108.9
C7-C8-C13	115.8
C9-C8-C13	114.2
C8-C9-C10	113.9
C9-C10-S11	112.4

## C1C[C@@H]2CSCC[C@H]3CCSC[C@@H]3[C@H]2C1

bond	length (Å)
C1-C2	1.548
C2-C3	1.530
C3-C4	1.526
C4-S5	1.812
S5-C6	1.821
C6-C7	1.536
C7-C8	1.540
C8-C9	1.531
C9-C10	1.520
C10-S11	1.803
S11-C12	1.804
C12-C13	1.527
C13-C14	1.539
C14-C15	1.530
C15-C1	1.543
C14-C3	1.526
C13-C8	1.536

angle	value (degrees)
C2-C1-C15	105.8
C1-C2-C3	105.3
C2-C3-C4	114.8
C2-C3-C14	102.5
C4-C3-C14	114.8
C3-C4-S5	116.1
C4-S5-C6	103.8
S5-C6-C7	117.7
C6-C7-C8	116.8
C7-C8-C9	109.5
C7-C8-C13	113.6
C9-C8-C13	111.6
C8-C9-C10	113.7
C9-C10-S11	112.3

## C1C[C@@H]2CSCC[C@H]3CCSC[C@H]3[C@H]2C1

bond	length (Å)
C1-C2	1.522
C2-C3	1.538
C3-C4	1.535
C4-S5	1.805
S5-C6	1.803
C6-C7	1.528
C7-C8	1.542
C8-C9	1.535
C9-C10	1.522
C10-S11	1.806
S11-C12	1.808
C12-C13	1.528
C13-C14	1.544
C14-C15	1.550
C15-C1	1.528
C14-C3	1.553
C13-C8	1.543

angle	value (degrees)
C2-C1-C15	102.3
C1-C2-C3	104.0
C2-C3-C4	110.7
C2-C3-C14	105.4
C4-C3-C14	116.1
C3-C4-S5	118.9
C4-S5-C6	103.5
S5-C6-C7	116.6
C6-C7-C8	114.7
C7-C8-C9	110.7
C7-C8-C13	115.0
C9-C8-C13	110.1
C8-C9-C10	113.5
C9-C10-S11	112.3